Bonds broken and formed (calculated, gas phase, 298.15 K, bond dissociation enthalpies in kcal/mol, from a machine-learned potential, ±0.6 kcal/mol):

COC(CC(C)=O)=NCc1ccc(C#N)cc1 + OO -> CO + COC(CC(=O)O)=NCc1ccc(C#N)cc1: ΔH -64.5 kcal/mol
  broken: C-C in COC(CC(C)=O)=NCc1ccc(C#N)cc1 87.1, O-O in OO 50.1
  formed: C-O in CO 91.8, C-O in COC(CC(=O)O)=NCc1ccc(C#N)cc1 109.9

COC(CC(F)(F)F)=NCCC#N + O -> COC(CC(F)(F)F)=NCO + CC#N: ΔH 10.0 kcal/mol
  broken: C-C in COC(CC(F)(F)F)=NCCC#N 73.9, O-H in O 118.6
  formed: C-O in COC(CC(F)(F)F)=NCO 86.2, C-H in CC#N 96.3